## Calculated geometry and vibrations (isolated molecules, Å, at the energy minimum)

### FC(F)[C@@]1(Cl)Sc2cc(Br)nc(Oc3ccccn3)c2S1, C12H6BrClF2N2OS2

Vibrational wavenumbers, cm⁻¹: 11, 30, 36, 48, 67, 72, 115, 132, 148, 172, 181, 222, 232, 253, 263, 279, 301, 317, 346, 406, 421, 436, 464, 500, 530, 549, 561, 566, 607, 624, 630, 644, 703, 746, 762, 806, 816, 853, 862, 863, 877, 894, 982, 993, 1010, 1013, 1056, 1064, 1081, 1118, 1145, 1159, 1171, 1183, 1249, 1269, 1285, 1297, 1325, 1388, 1390, 1404, 1435, 1472, 1504, 1581, 1598, 1628, 1646, 3116, 3187, 3199, 3219, 3226, 3228
Zero-point energy: 430.4 kJ/mol
Entropy at 298.15 K (vibrations below 60 cm^-1 counted as 60): 599.1 J/(mol K)
Rotational constants (GHz): 0.266, 0.123, 0.091

27
FC(F)[C@@]1(Cl)Sc2cc(Br)nc(Oc3ccccn3)c2S1
C 0.1047 3.4758 -3.2676
C 0.0850 0.4049 0.4993
C -0.9248 -3.2167 1.7489
C -1.3157 2.9218 -1.4233
Br 3.3860 1.9023 2.1490
C 2.0114 -0.5686 2.1731
N 1.0677 1.2103 0.8564
C -0.9794 3.7858 -2.4525
C 0.8021 2.3033 -3.0201
H 1.6486 2.0222 -3.6316
N 0.4846 1.4520 -2.0386
C -1.1305 -4.6169 1.1638
H -2.1352 3.1093 -0.7473
H 2.7945 -0.9008 2.8357
C 0.9621 -1.3946 1.7833
C 1.9951 0.7212 1.6620
F -2.4148 -4.7713 0.7867
C -0.0282 -0.9096 0.9378
H 0.4024 4.1252 -4.0766
Cl -2.0094 -3.0115 3.1579
S -1.2908 -2.0083 0.4496
S 0.8132 -3.0687 2.2440
O -0.9059 0.8804 -0.2979
C -0.5370 1.7823 -1.2785
H -0.4832 -4.7692 0.3019
H -1.5484 4.6904 -2.6117
F -0.8543 -5.5510 2.0964

### Sc1nccnn1, C3H3N3S

Vibrational wavenumbers, cm⁻¹: 148, 283, 334, 372, 449, 486, 638, 787, 803, 874, 928, 1001, 1016, 1052, 1104, 1160, 1247, 1359, 1425, 1564, 1584, 2716, 3184, 3216
Zero-point energy: 165.9 kJ/mol
Entropy at 298.15 K (vibrations below 60 cm^-1 counted as 60): 322.9 J/(mol K)
Rotational constants (GHz): 6.083, 1.752, 1.360

10
Sc1nccnn1
S 0.7503 0.9828 2.4707
C 0.3158 0.3385 0.9043
C -1.2081 0.1785 -0.7238
H 1.9616 0.4154 2.4619
H -0.5305 -1.0412 -2.3879
N -0.9030 0.6766 0.4610
N 1.2130 -0.4283 0.2768
N 0.8873 -0.9182 -0.9147
H -2.1812 0.4204 -1.1305
C -0.3053 -0.6246 -1.4178

### CC(C)[C@@H](Cc1nc(N(C)C)cs1)C1CC1, C13H22N2S

Vibrational wavenumbers, cm⁻¹: 23, 36, 49, 63, 75, 103, 137, 156, 180, 202, 225, 232, 235, 263, 275, 276, 320, 330, 345, 348, 376, 408, 489, 521, 547, 555, 579, 633, 662, 721, 748, 760, 800, 833, 878, 884, 914, 925, 928, 942, 956, 975, 1008, 1028, 1050, 1070, 1076, 1083, 1098, 1115, 1129, 1141, 1156, 1178, 1180, 1204, 1208, 1218, 1228, 1246, 1263, 1292, 1311, 1335, 1360, 1372, 1386, 1396, 1405, 1421, 1440, 1443, 1464, 1473, 1483, 1494, 1496, 1500, 1502, 1509, 1513, 1516, 1517, 1519, 1538, 1590, 2968, 2980, 3018, 3026, 3030, 3033, 3045, 3086, 3090, 3095, 3103, 3105, 3111, 3112, 3134, 3137, 3144, 3152, 3168, 3224, 3237, 3274
Zero-point energy: 874.1 kJ/mol
Entropy at 298.15 K (vibrations below 60 cm^-1 counted as 60): 565.3 J/(mol K)
Rotational constants (GHz): 0.765, 0.257, 0.235

38
CC(C)[C@@H](Cc1nc(N(C)C)cs1)C1CC1
H 0.7963 -3.6904 -2.8529
H 1.2275 -4.6256 -1.4063
H -0.9880 2.0899 -1.0466
H 0.5647 3.6201 0.5074
C 0.8198 -3.6791 -1.7559
H -0.8743 0.1658 1.3930
H -2.1875 1.8723 2.5604
C -1.4214 -4.5765 -1.4987
H -0.9276 -5.5265 -1.3090
C -1.5309 2.1633 1.7406
C 0.3807 1.0243 2.8788
H -2.1464 2.2490 0.8454
C 2.4677 2.9469 -0.3587
C 2.5393 2.8805 1.1420
C -0.8678 -0.0308 -1.1515
C -0.2316 1.3079 -0.9605
H 1.4628 -2.8697 -1.4288
H 1.2773 0.6399 0.3777
H 2.6334 3.9013 -0.8342
C 1.2133 2.7549 0.4477
H 0.8270 1.9804 3.1524
C -2.3673 -1.9144 -1.4588
C -1.0431 -2.2299 -1.2741
H 2.7526 3.7910 1.6816
H -1.1307 3.1504 1.9764
H 0.4861 1.4686 -1.7670
H -1.7511 -4.5555 -2.5466
C 0.5093 1.4212 0.3810
S -2.5624 -0.2118 -1.3833
C -0.4113 1.1393 1.5809
H 2.8322 2.0922 -0.9113
H -3.2028 -2.5682 -1.6293
H 1.1817 0.2899 2.7888
N -0.2046 -1.1514 -1.1125
N -0.5054 -3.5043 -1.1859
H 2.9531 1.9847 1.5805
H -0.2717 0.7129 3.6948
H -2.2987 -4.5130 -0.8575

### CCOc1ccc(/N=N/c2nnc[nH]2)cc1[N+](=O)[O-], C10H10N6O3

Vibrational wavenumbers, cm⁻¹: 34, 35, 46, 62, 74, 104, 123, 132, 145, 183, 220, 229, 256, 297, 327, 346, 388, 415, 423, 461, 531, 555, 591, 600, 639, 684, 685, 716, 736, 769, 786, 823, 828, 853, 855, 891, 930, 945, 965, 970, 990, 1035, 1060, 1077, 1090, 1100, 1147, 1173, 1187, 1222, 1235, 1295, 1314, 1321, 1331, 1378, 1393, 1408, 1436, 1438, 1452, 1494, 1496, 1510, 1523, 1529, 1540, 1547, 1590, 1628, 1661, 3028, 3058, 3077, 3140, 3148, 3216, 3222, 3232, 3277, 3664
Zero-point energy: 558.1 kJ/mol
Entropy at 298.15 K (vibrations below 60 cm^-1 counted as 60): 553.6 J/(mol K)
Rotational constants (GHz): 0.945, 0.148, 0.129

29
CCOc1ccc(/N=N/c2nnc[nH]2)cc1[N+](=O)[O-]
H -1.1190 -0.9098 -1.9397
C -0.6918 -0.6350 -0.9870
H 0.3499 3.8864 -6.0768
C 0.1820 -1.7798 3.5983
C -0.1392 -2.9379 4.5067
H -0.2199 -0.8438 3.9914
H 1.2594 -1.6692 3.4589
H 0.2644 -3.8625 4.1010
C -0.8521 -1.4681 0.1029
C -0.2852 -1.1716 1.3506
N -1.6404 -2.6847 -0.0953
C 0.0136 0.5527 -0.8459
N 1.4290 4.3321 -3.0913
H -0.2204 1.9757 -4.4007
H -1.2156 -3.0461 4.6153
O -2.4140 -3.0130 0.7878
N 1.2981 4.7614 -4.3911
C 0.5767 0.8801 0.3887
N 0.7460 2.4272 -1.8403
O -0.4316 -2.0614 2.3377
N 0.1120 1.3533 -2.0066
C 0.6178 3.8447 -5.0363
N 0.2902 2.8199 -4.2125
C 0.8209 3.1747 -3.0103
H 1.1284 1.8027 0.4897
H 0.8945 0.2854 2.4078
C 0.4369 0.0252 1.4670
O -1.4880 -3.2720 -1.1590
H 0.2975 -2.7666 5.4889

### C=Cc1nc(O)c[nH]1, C5H6N2O

Vibrational wavenumbers, cm⁻¹: 101, 180, 210, 350, 358, 407, 498, 501, 610, 632, 652, 715, 752, 767, 940, 995, 1000, 1024, 1088, 1108, 1187, 1266, 1326, 1331, 1422, 1452, 1487, 1564, 1654, 1684, 3160, 3169, 3262, 3301, 3676, 3826
Zero-point energy: 285.0 kJ/mol
Entropy at 298.15 K (vibrations below 60 cm^-1 counted as 60): 347.6 J/(mol K)
Rotational constants (GHz): 5.073, 1.491, 1.153

14
C=Cc1nc(O)c[nH]1
C -0.8815 -1.8256 0.2129
C 0.0810 1.4109 -1.0592
H 1.4761 2.3078 0.2308
N 0.4805 -0.1370 0.8414
H 1.0051 3.2884 -1.2747
N -0.9304 -0.8057 -0.7165
C 0.0014 -1.3658 1.1539
O 0.3874 -2.0073 2.2762
H -1.4828 -0.7956 -1.5536
H -0.4927 1.5009 -1.9739
H -1.4475 -2.7321 0.1260
C 0.9017 2.3944 -0.6798
H 1.0041 -1.4192 2.7215
C -0.1024 0.1859 -0.3049

### CCOc1ccccc1[C@@H](O)[C@H](CO)c1ccccc1, C17H20O3

Vibrational wavenumbers, cm⁻¹: 29, 50, 60, 66, 83, 90, 121, 125, 132, 172, 197, 226, 240, 253, 277, 296, 324, 344, 355, 362, 387, 412, 481, 486, 507, 540, 573, 599, 610, 618, 629, 682, 715, 751, 766, 776, 791, 815, 837, 861, 866, 872, 928, 935, 949, 962, 991, 993, 993, 1008, 1018, 1049, 1052, 1067, 1071, 1087, 1098, 1121, 1133, 1155, 1171, 1179, 1188, 1193, 1204, 1214, 1218, 1256, 1285, 1304, 1311, 1316, 1322, 1324, 1348, 1376, 1400, 1403, 1406, 1415, 1424, 1434, 1486, 1491, 1492, 1509, 1509, 1522, 1533, 1537, 1628, 1637, 1650, 1652, 3012, 3028, 3051, 3053, 3059, 3072, 3107, 3131, 3143, 3165, 3175, 3180, 3186, 3188, 3196, 3202, 3206, 3221, 3812, 3827
Zero-point energy: 887.3 kJ/mol
Entropy at 298.15 K (vibrations below 60 cm^-1 counted as 60): 583.7 J/(mol K)
Rotational constants (GHz): 0.396, 0.349, 0.253

40
CCOc1ccccc1[C@@H](O)[C@H](CO)c1ccccc1
C 0.7992 -1.7173 0.8482
C -1.2659 -0.4353 -3.5612
H -0.6289 2.6979 -1.0800
C -0.8263 -2.1302 -1.9251
C 1.4443 0.4790 1.9376
O -1.3345 0.9901 -0.1717
C -0.7020 -1.6189 0.5334
H 2.0112 2.3760 2.7572
H -0.6007 -3.1572 -1.6691
H -2.3971 2.5481 -1.0146
H 1.9523 -0.4851 -1.2654
H -1.1441 -0.8815 1.2045
C -1.4847 3.1058 0.8585
C 1.4240 -0.3423 0.8085
O 0.1418 -2.0803 3.2054
H -0.8915 -2.4947 -4.0425
C 1.9946 1.7546 1.8719
H -1.5948 4.1759 0.6893
C -0.9877 -1.7596 -3.2568
H -2.3158 2.7642 1.4724
H 2.0344 -2.2676 2.5268
C 2.5195 2.2342 0.6761
O -1.2585 -2.9116 0.8034
H 2.9150 1.7824 -1.3866
C 1.0271 -2.4694 2.1662
C 1.9627 0.1432 -0.3832
H 1.2545 -2.3205 0.0568
H -0.7143 -2.4509 2.9737
C -0.9429 -1.2022 -0.8965
H -1.6042 1.5390 -2.8065
H -1.3900 -0.1277 -4.5900
H 2.9459 3.2266 0.6274
H 1.0242 0.1159 2.8657
H -2.1595 -2.9138 0.4713
H -0.5558 2.9276 1.3954
C -1.3894 0.5136 -2.5497
C -1.2315 0.1328 -1.2181
C 2.5024 1.4234 -0.4536
C -1.4702 2.3759 -0.4607
H 0.9373 -3.5401 1.9816